Reaction energies, computed (isolated molecules, 298.15 K, machine-learned potential, ±2 kJ/mol):

reaction: type; reaction enthalpy (kJ/mol); ΔG (kJ/mol)
- FCC1=NOCC1 + ClCl (chlorine) = FCC1=NOC(Cl)C1 + Cl (hydrogen chloride): chlorination of a saturated carbon; -134; -131
- FCC1=NOCC1 + C (methane) = CC1=NOCC1 + CF (fluoromethane): exchange of groups with methane; 11; 6
- FCC1=NOCC1 + [H][H] (hydrogen) = FCC1CCON1: hydrogenation of the C=N bond; -56; -18
- FCC1=NOCC1 + ClCl (chlorine) = FCC1=NOCC1Cl + Cl (hydrogen chloride): chlorination of a saturated carbon; -118; -116
- N#CC1=NOCC1 + ClCl (chlorine) = N#CC1=NOCC1Cl + Cl (hydrogen chloride): chlorination of a saturated carbon; -109; -107
- N#CC1=NOCC1 + O (water) = NC(=O)C1=NOCC1: addition of water to the C≡N bond; -101; -56
- N#CC1=NOCC1 + ClCl (chlorine) = N#CC1=NOC(Cl)C1 + Cl (hydrogen chloride): chlorination of a saturated carbon; -128; -124
- N#CC1=NOCC1 + C (methane) = C#N (hydrogen cyanide) + CC1=NOCC1: exchange of groups with methane; 9; 7